Electron affinities of radicals, computed (isolated molecules, 298.15 K, ±0.4 kcal/mol)

| radical | anion | electron affinity (kcal/mol) |
| --- | --- | --- |
| [NH]c1c[nH]cn1 | [NH-]c1c[nH]cn1 | 21.5 |
| [NH]c1c[nH]c(S)n1 | [NH-]c1c[nH]c(S)n1 | 26.8 |
| [NH]c1ncc[nH]1 | [NH-]c1ncc[nH]1 | 33.8 |
| [NH]c1nc(F)c[nH]1 | [NH-]c1nc(F)c[nH]1 | 39.2 |
| [NH]c1nc(S)c[nH]1 | [NH-]c1nc(S)c[nH]1 | 39.5 |
| Nc1nc([S])c[nH]1 | Nc1nc([S-])c[nH]1 | 40.9 |
| NC1=NC=C[N]1 | Nc1ncc[n-]1 | 43.8 |
| NC1=C[N]C=N1 | Nc1c[n-]cn1 | 44.7 |
| NC1=C[N]C(S)=N1 | Nc1c[n-]c(S)n1 | 46.1 |
| NC1=NC(F)=C[N]1 | Nc1nc(F)c[n-]1 | 46.2 |
| [NH]c1nc(C=O)c[nH]1 | [NH-]c1nc(C=O)c[nH]1 | 47.5 |
| NC1=NC(S)=C[N]1 | Nc1nc(S)c[n-]1 | 47.6 |
| Nc1c[nH]c([S])n1 | Nc1c[nH]c([S-])n1 | 49.7 |
| NC1=NC(C=O)=C[N]1 | Nc1nc(C=O)c[n-]1 | 60.8 |